Isomers (computed, gas phase, 298.15 K, ±0.011 eV)

C9H19N3O2S2:

| isomer | ΔH relative to the lowest isomer listed (eV) |
| --- | --- |
| O=S(=O)(N[C@@H]1CCSN1)[C@@H]1CCCCNC1 | 0.000 |
| O=S(=O)(N[C@@H]1CCSN1)[C@H]1CCCCNC1 | 0.060 |

C14H20O:

| isomer | ΔH relative to the lowest isomer listed (eV) |
| --- | --- |
| CC(C)(C)c1cccc(/C=C/CCO)c1 | 0.000 |
| CC(C)(C)c1cccc(/C=C\CCO)c1 | 0.083 |

C13H19N5O4S:

| isomer | ΔH relative to the lowest isomer listed (eV) |
| --- | --- |
| O=C(CS)N[C@@H](O)Cc1nnncc1C(=O)N[C@@H]1CCCCO1 | 0.000 |
| O=C(CS)N[C@@H](O)Cc1nnncc1C(=O)N[C@H]1CCCCO1 | 0.197 |